Electron affinities of radicals, computed (isolated molecules, 298.15 K, machine-learned potential, ±2 kJ/mol):

| radical | anion | electron affinity (kJ/mol) |
| --- | --- | --- |
| Cc1scnc1C=N[O] | Cc1scnc1C=N[O-] | 189 |
| Cc1snnc1C[O] | Cc1snnc1C[O-] | 243 |
| Cc1snnc1NC(=O)[CH]B(O)O | Cc1snnc1NC(=O)[CH-]B(O)O | 272 |
| Cc1snc([N]C(F)F)c1Br | Cc1snc([N-]C(F)F)c1Br | 287 |
| Cc1snnc1[N]C(=O)CB(O)O | Cc1snnc1[N-]C(=O)CB(O)O | 332 |
| Cc1snnc1NC(=O)CB([O])O | Cc1snnc1NC(=O)CB([O-])O | 381 |